Vibrations (computed, gas phase, harmonic):

**NCc1oncc1[N+](=O)[O-], C4H5N3O3**

Frequencies (harmonic, cm-1): 61, 96, 157, 194, 203, 293, 360, 381, 455, 536, 631, 651, 744, 784, 835, 862, 879, 909, 913, 942, 1117, 1134, 1172, 1190, 1291, 1357, 1386, 1406, 1454, 1479, 1524, 1581, 1651, 1665, 3080, 3134, 3274, 3513, 3605
Zero-point energy: 67.0 kcal/mol
Entropy at 298.15 K (vibrations below 60 cm^-1 counted as 60): 387.1 J/(mol K)
Rotational constants (GHz): 1.683, 1.499, 0.836

**CC(=O)OCOC(=O)[C@H](O)C(F)(F)F, C6H7F3O5**

Frequencies (harmonic, cm-1): 22, 36, 45, 48, 80, 92, 115, 166, 194, 238, 266, 332, 351, 366, 405, 436, 482, 532, 547, 566, 614, 652, 686, 718, 796, 846, 888, 941, 1011, 1018, 1074, 1100, 1156, 1174, 1192, 1231, 1235, 1265, 1288, 1335, 1354, 1389, 1411, 1449, 1466, 1480, 1486, 1497, 1810, 1830, 3069, 3094, 3131, 3144, 3187, 3208, 3745
Zero-point energy: 90.5 kcal/mol
Entropy at 298.15 K (vibrations below 60 cm^-1 counted as 60): 506.9 J/(mol K)
Rotational constants (GHz): 1.483, 0.324, 0.305